**Bonds broken and formed (computed, gas phase, 298.15 K, bond dissociation enthalpies in kcal/mol, from a machine-learned potential, ±0.6 kcal/mol)**

CCc1cc2ccc(OC)cc2o1 + chloromethane (CCl) -> CCCc1cc2ccc(OC)cc2o1 + hydrogen chloride (Cl): ΔH -7.6 kcal/mol
  broken: C-H in CCc1cc2ccc(OC)cc2o1 102.2, C-Cl in chloromethane (CCl) 83.6
  formed: C-C in CCCc1cc2ccc(OC)cc2o1 90.4, H-Cl in hydrogen chloride (Cl) 103.0